# Bond lengths and angles, calculated (isolated molecules, atoms numbered as in the SMILES, hydrogens last)

## C=C(C)/N=C\C=C\c1ccc(N)cc1

bond: length (Å)
C1=C2: 1.337
C2-C3: 1.497
C2-N4: 1.408
N4=C5: 1.280
C5-C6: 1.454
C6=C7: 1.346
C7-C8: 1.457
C8:C9: 1.401
C9:C10: 1.383
C10:C11: 1.400
C11-N12: 1.391
C11:C13: 1.395
C13:C14: 1.386
C14:C8: 1.398
C1-H15: 1.080
C1-H16: 1.080
C3-H17: 1.091
C3-H18: 1.089
C3-H19: 1.087
C5-H20: 1.089
C6-H21: 1.081
C7-H22: 1.087
C9-H23: 1.081
C10-H24: 1.082
N12-H25: 1.006
N12-H26: 1.006
C13-H27: 1.082
C14-H28: 1.083

angle: value (degrees)
C1-C2-C3: 123.8
C1-C2-N4: 122.6
C3-C2-N4: 113.3
C2-N4-C5: 120.7
N4-C5-C6: 128.1
C5-C6-C7: 120.2
C6-C7-C8: 127.3
C7-C8-C9: 123.2
C7-C8-C14: 119.2
C9-C8-C14: 117.5
C8-C9-C10: 121.2
C9-C10-C11: 120.7
C10-C11-N12: 120.5
C10-C11-C13: 118.6

## C=C/C=C\C=N/Br

bond: length (Å)
C1=C2: 1.339
C2-C3: 1.451
C3=C4: 1.350
C4-C5: 1.449
C5=N6: 1.284
N6-Br7: 1.897
C1-H8: 1.079
C1-H9: 1.082
C2-H10: 1.082
C3-H11: 1.084
C4-H12: 1.080
C5-H13: 1.087

angle: value (degrees)
C1-C2-C3: 121.9
C2-C3-C4: 127.2
C3-C4-C5: 123.8
C4-C5-N6: 130.7
C5-N6-Br7: 115.8